Isomers of C5H11NO3 (calculated, gas phase, 298.15 K, from a machine-learned potential, ±0.018 eV):

isomer	relative enthalpy (eV)
CO[C@@H](O)CNC(C)=O	0.280
CO[C@@](C)(O)NC(C)=O	0.000
CO[C@@](O)(CN)C(C)=O	0.802
CO[C@@](O)(CN)CC=O	1.041